**Isomers, calculated (isolated molecules, 298.15 K, ±0.2 kcal/mol)**

C6H7FO:

| isomer | relative enthalpy (kcal/mol) |
| --- | --- |
| C=C[C@H](C=O)/C=C\F | 0.0 |
| C=C[C@H](C=O)/C=C/F | 0.8 |

C9H18O:

| isomer | relative enthalpy (kcal/mol) |
| --- | --- |
| CC[C@@H]1CC[C@@H](OC)CC1 | 0.0 |
| CC[C@@H]1CC[C@H](OC)CC1 | 0.1 |

C16H29N4OP:

| isomer | relative enthalpy (kcal/mol) |
| --- | --- |
| CP(C)[C@H]1[C@H](CCO)C[C@H]2CCCC[C@]21NCc1ncn[nH]1 | 0.0 |
| CP(C)[C@H]1[C@H](CCO)C[C@@H]2CCCC[C@]21NCc1ncn[nH]1 | 0.5 |
| CP(C)[C@H]1[C@H](CCO)C[C@H]2CCCC[C@@]21NCc1ncn[nH]1 | 3.1 |
| CP(C)[C@H]1[C@H](CCO)C[C@@H]2CCCC[C@@]21NCc1ncn[nH]1 | 3.7 |

C16H16O:

| isomer | relative enthalpy (kcal/mol) |
| --- | --- |
| COc1ccc([C@H]2C[C@@H]2c2ccccc2)cc1 | 0.0 |
| COc1ccc([C@H]2C[C@H]2c2ccccc2)cc1 | 0.9 |